Electron affinities of radicals, computed (isolated molecules, 298.15 K, machine-learned potential, ±0.4 kcal/mol)

| radical | anion | electron affinity (kcal/mol) |
| --- | --- | --- |
| C=N[O] | C=N[O-] | 33.6 |